## Isomers of C11H13NO2, computed (gas phase, 298.15 K, machine-learned potential, ±1 kJ/mol)

isomer: relative enthalpy (kJ/mol)
- CCC(=O)/C=C/[C@@H](O)c1ccncc1: 3
- CCC(=O)/C=C\[C@@H](O)c1ccncc1: 0